**Calculated reaction energies (isolated molecules, 298.15 K, from a machine-learned potential, ±0.03 eV)**

reaction	type	ΔH (eV)	ΔG (eV)	log10 K
CC(=O)C1NCCC1N + C#N ⇌ CC(O)(C#N)C1NCCC1N	addition of hydrogen cyanide to the carbonyl group	-0.573	-0.061	1.0
CC(=O)C1NCCC1N + NO ⇌ CC(=NO)C1NCCC1N + O	oxime formation	-0.427	-0.384	6.5